# Reaction thermochemistry (calculated, gas phase, 298.15 K, ±3 kJ/mol)

reaction	type	ΔH (kJ/mol)	ΔG (kJ/mol)	log10 K
CC(C)(C)COc1cccc(C(C)(C)C)c1 + ClCl = CC(C)(C)COc1cccc(C(C)(C)CCl)c1 + Cl	chlorination of a saturated carbon	-119.9	-116.8	20.5
CC(C)(C)COc1cccc(C(C)(C)C)c1 + ClCl = CC(C)(C)c1cccc(OC(Cl)C(C)(C)C)c1 + Cl	chlorination of a saturated carbon	-134.7	-130.4	22.8
CC(=O)ON1CCC(C(C)(C)C)C1 + ClCl = CC(=O)ON1CC(Cl)C(C(C)(C)C)C1 + Cl	chlorination of a saturated carbon	-127.2	-123.6	21.7
CC(=O)ON1CCC(C(C)(C)C)C1 + C = CC + CC(C)(C)C1CCN(OC=O)C1	exchange of groups with methane	37.4	37.1	-6.5
CC(=O)Nc1c[nH]c2cc(N)ccc12 + O = CC(=O)O + Nc1ccc2c(N)c[nH]c2c1	hydrolysis of the C(=O)-N bond	23.5	15.7	-2.7
CC(=O)Nc1c[nH]c2cc(N)ccc12 + ClCl = Nc1ccc2c(NC(=O)CCl)c[nH]c2c1 + Cl	chlorination of a saturated carbon	-114.3	-109.3	19.1
CC(=O)Oc1cc(B(O)O)[nH]n1 + O = CC(=O)O + OB(O)c1cc(O)n[nH]1	hydrolysis of the C(=O)-O bond	-14.8	-20.4	3.6
CC(=O)Oc1cc(B(O)O)[nH]n1 + C = CC + O=COc1cc(B(O)O)[nH]n1	exchange of groups with methane	42.8	41.7	-7.3
O=Cc1cncc(C2CC2)c1 + C = C=O + Cc1cncc(C2CC2)c1	exchange of groups with methane	50.0	41.7	-7.3
O=Cc1cncc(C2CC2)c1 + CN = CN=Cc1cncc(C2CC2)c1 + O	imine formation with methylamine	-19.3	-14.5	2.5
C#Cc1cocc1OC + ClCl = C#Cc1c(OC)coc1Cl + Cl	chlorination of the aromatic ring	-111.6	-109.8	19.2
C#Cc1cocc1OC + C = C#C + COc1cocc1C	exchange of groups with methane	28.4	27.3	-4.8
CC1CN(C(=O)NC(N)=O)C(F)C(C(=O)O)CN1C=O + CO = COC(=O)C1CN(C=O)C(C)CN(C(=O)NC(N)=O)C1F + O	esterification with methanol	-8.1	-0.7	0.1
CC1CN(C(=O)NC(N)=O)C(F)C(C(=O)O)CN1C=O = CC1CN(C(=O)NC(N)=O)C(F)CCN1C=O + O=C=O	loss of carbon dioxide	-35.6	-81.0	14.2
C=Cc1c[nH]c(C(C)(C)C)n1 + C=CC=C = CC(C)(C)c1nc(C2CC=CCC2)c[nH]1	Diels-Alder reaction with 1,3-butadiene	-156.7	-95.3	16.7
C=Cc1c[nH]c(C(C)(C)C)n1 + O = CC(O)c1c[nH]c(C(C)(C)C)n1	addition of water to the C=C bond	-42.0	4.9	-0.9
C#CCCC(C)c1ccccc1 + O[N+](=O)[O-] = C#CCCC(C)c1ccc([N+](=O)[O-])cc1 + O	nitration of the aromatic ring with nitric acid	-130.1	-124.1	21.7
C#CCCC(C)c1ccccc1 + ClCl = C#CCCC(C)(Cl)c1ccccc1 + Cl	chlorination of a saturated carbon	-125.5	-121.9	21.4
CCCc1cccc(C(C)=O)c1 + CN = CCCc1cccc(C(C)=NC)c1 + O	imine formation with methylamine	2.3	7.2	-1.3
CCCc1cccc(C(C)=O)c1 + O[N+](=O)[O-] = CCCc1ccc([N+](=O)[O-])c(C(C)=O)c1 + O	nitration of the aromatic ring with nitric acid	-104.6	-99.5	17.4
C=CC1CCC(=O)C(C2CC2)C1 + BrBr = O=C1CCC(C(Br)CBr)CC1C1CC1	addition of bromine to the C=C bond	-123.7	-72.5	12.7
C=CC1CCC(=O)C(C2CC2)C1 + [H][H] = C=CC1CCC(=O)C(CCC)C1	opening of the three-membered ring with hydrogen	-152.4	-119.7	21.0
O=S(=O)(O)OCCCO + ClCl = O=S(=O)(O)OC(Cl)CCO + Cl	chlorination of a saturated carbon	-114.9	-113.3	19.9
O=S(=O)(O)OCCCO + C = CCCOS(=O)(=O)O + CO	exchange of groups with methane	38.3	23.3	-4.1